Bond dissociation enthalpy by substituent (computed, isolated molecules, 298.15 K, machine-learned potential, ±0.5 kcal/mol):

substituent,molecule,product,bond dissociation enthalpy (kcal/mol)
fluoromethyl,CC(=O)OC(CF)CS(C)(=O)=O,CC(=O)O[C](CF)CS(C)(=O)=O + [H],97.8
methoxy,COC(CS(C)(=O)=O)OC(C)=O,CO[C](CS(C)(=O)=O)OC(C)=O + [H],96.4
phenyl,CC(=O)OC(CS(C)(=O)=O)c1ccccc1,CC(=O)O[C](CS(C)(=O)=O)c1ccccc1 + [H],87.3
acetoxy,CC(=O)OC(CS(C)(=O)=O)OC(C)=O,CC(=O)O[C](CS(C)(=O)=O)OC(C)=O + [H],100.0
ethynyl,C#CC(CS(C)(=O)=O)OC(C)=O,C#C[C](CS(C)(=O)=O)OC(C)=O + [H],86.8
cyanomethyl,CC(=O)OC(CC#N)CS(C)(=O)=O,CC(=O)O[C](CC#N)CS(C)(=O)=O + [H],97.3
H,CC(=O)OCCS(C)(=O)=O,CC(=O)O[CH]CS(C)(=O)=O + [H],97.7